**Bonds broken and formed (computed, gas phase, 298.15 K, bond dissociation enthalpies in kJ/mol, ±2 kJ/mol)**

COC1(C)CCCC1 + O (water) → COO (methyl hydroperoxide) + CC1CCCC1 (methylcyclopentane); broken O-C in COC1(C)CCCC1 349, O-H in O (water) 496; formed O-O in COO (methyl hydroperoxide) 184, C-H in CC1CCCC1 (methylcyclopentane) 396; ΔH 845 - 580 = 265 kJ/mol